**Bond strengths, computed (gas phase, 298.15 K, ±1.9 kJ/mol)**

**N#CC1CCCCS1**

bond: radicals formed; bond dissociation enthalpy (kJ/mol)
C-H: N#C[C]1CCCCS1 + [H]; 360.0
C-H: N#CC1CCC[CH]S1 + [H]; 396.4
C-H: N#CC1CC[CH]CS1 + [H]; 412.3
C-H: N#CC1[CH]CCCS1 + [H]; 415.3
C-H: N#CC1C[CH]CCS1 + [H]; 416.8
C-C: [C]#N + [CH]1CCCCS1; 470.2

**CN(C)c1nnsn1**

C-N: [CH3] + C[N]c1nnsn1; 329.0
C-H: [CH2]N(C)c1nnsn1 + [H]; 388.6
C-N: C[N]C + [c]1nnsn1; 447.3